Calculated conformers of C[C@@H](c1cccnc1)[C@@H]1CC[C@@H]2[C@H](CC[C@H]2N)C1 (gas phase, atoms numbered as in the SMILES, hydrogens last, ±0.1 kcal/mol)

| conformer | shape | ΔE (kcal/mol) |
| --- | --- | --- |
| 1 | C1-C2-C3-C4 62°; C1-C2-C9-C10 178°; C15-C16-N17-H39 63°; C2 on C9 equatorial; C16 on C12 equatorial; C14 on C13 equatorial | 0.00 |
| 2 | C1-C2-C3-C4 60°; C1-C2-C9-C10 178°; C15-C16-N17-H39 -60°; C2 on C9 equatorial; C16 on C12 equatorial; C14 on C13 equatorial | 0.06 |
| 3 | C1-C2-C3-C4 45°; C1-C2-C9-C10 -64°; C15-C16-N17-H39 63°; C2 on C9 equatorial; C16 on C12 equatorial; C14 on C13 equatorial | 0.47 |
| 4 | C1-C2-C3-C4 45°; C1-C2-C9-C10 -65°; C15-C16-N17-H39 53°; C2 on C9 equatorial; C16 on C12 equatorial; C14 on C13 equatorial | 0.53 |
| 5 | C1-C2-C3-C4 34°; C1-C2-C9-C10 66°; C15-C16-N17-H39 -178°; C2 on C9 equatorial; C16 on C12 equatorial; C14 on C13 equatorial | 0.86 |